Computed conformers of N[C@@]1(F)OCC[C@@H]1CN[C@@](O)(Br)c1ccccc1 (gas phase, atoms numbered as in the SMILES, hydrogens last, from a machine-learned potential, ±0.1 kcal/mol)

conformer	shape	ΔE (kcal/mol)
1	H19-N1-C2-F3 -67°; C6-C7-C8-N9 179°; C7-C8-N9-C10 177°; C8-N9-C10-O11 -57°; N9-C10-O11-H29 72°	0.00
2	H19-N1-C2-F3 -66°; C6-C7-C8-N9 -175°; C7-C8-N9-C10 178°; C8-N9-C10-O11 59°; N9-C10-O11-H29 64°	1.07
3	H19-N1-C2-F3 -68°; C6-C7-C8-N9 -178°; C7-C8-N9-C10 176°; C8-N9-C10-O11 -52°; N9-C10-O11-H29 -68°	1.76
4	H19-N1-C2-F3 -67°; C6-C7-C8-N9 -52°; C7-C8-N9-C10 -176°; C8-N9-C10-O11 -51°; N9-C10-O11-H29 -85°	2.27
5	H19-N1-C2-F3 57°; C6-C7-C8-N9 -51°; C7-C8-N9-C10 177°; C8-N9-C10-O11 58°; N9-C10-O11-H29 54°	2.60